Conformers (computed, gas phase, atoms numbered as in the SMILES, hydrogens last, ±0.1 kcal/mol):

C=CC/C=C/CN(C)C

conformer,shape,relative energy (kcal/mol)
1,C1-C2-C3-C4 -9°; C2-C3-C4-C5 117°; C4-C5-C6-N7 125°; C5-C6-N7-C8 -67°,0.00
2,C1-C2-C3-C4 117°; C2-C3-C4-C5 117°; C4-C5-C6-N7 125°; C5-C6-N7-C8 -69°,0.04
3,C1-C2-C3-C4 117°; C2-C3-C4-C5 116°; C4-C5-C6-N7 -125°; C5-C6-N7-C8 68°,0.08
4,C1-C2-C3-C4 -8°; C2-C3-C4-C5 116°; C4-C5-C6-N7 -124°; C5-C6-N7-C8 68°,0.24
5,C1-C2-C3-C4 118°; C2-C3-C4-C5 -10°; C4-C5-C6-N7 -123°; C5-C6-N7-C8 -170°,0.37

C=CC/C=C\CN(C)C

conformer,shape,relative energy (kcal/mol)
1,C1-C2-C3-C4 -9°; C2-C3-C4-C5 111°; C4-C5-C6-N7 -127°; C5-C6-N7-C8 68°,0.00
2,C1-C2-C3-C4 9°; C2-C3-C4-C5 -104°; C4-C5-C6-N7 -120°; C5-C6-N7-C8 70°,0.08
3,C1-C2-C3-C4 116°; C2-C3-C4-C5 113°; C4-C5-C6-N7 -125°; C5-C6-N7-C8 68°,0.11
4,C1-C2-C3-C4 116°; C2-C3-C4-C5 109°; C4-C5-C6-N7 121°; C5-C6-N7-C8 -70°,0.21
5,C1-C2-C3-C4 123°; C2-C3-C4-C5 -118°; C4-C5-C6-N7 116°; C5-C6-N7-C8 -70°,0.23

CCC[C@@]1(OC)CC[C@@H](C(=O)O)CSC1

conformer,shape,relative energy (kcal/mol)
1,C1-C2-C3-C4 -176°; C2-C3-C4-O5 46°; C3-C4-O5-C6 60°; C8-C9-C10-O11 144°; C9-C10-O12-H31 -177°,0.00
2,C1-C2-C3-C4 174°; C2-C3-C4-O5 -57°; C3-C4-O5-C6 -57°; C8-C9-C10-O11 143°; C9-C10-O12-H31 -177°,0.11
3,C1-C2-C3-C4 -173°; C2-C3-C4-O5 53°; C3-C4-O5-C6 62°; C8-C9-C10-O11 92°; C9-C10-O12-H31 177°,0.19
4,C1-C2-C3-C4 175°; C2-C3-C4-O5 -47°; C3-C4-O5-C6 -65°; C8-C9-C10-O11 92°; C9-C10-O12-H31 176°,0.46
5,C1-C2-C3-C4 173°; C2-C3-C4-O5 -60°; C3-C4-O5-C6 -53°; C8-C9-C10-O11 126°; C9-C10-O12-H31 180°,0.74

CCC[C@@]1(OC)CC[C@H](C(=O)O)CSC1

conformer,shape,relative energy (kcal/mol)
1,C1-C2-C3-C4 175°; C2-C3-C4-O5 -58°; C3-C4-O5-C6 -57°; C8-C9-C10-O11 113°; C9-C10-O12-H31 179°,0.00
2,C1-C2-C3-C4 -174°; C2-C3-C4-O5 55°; C3-C4-O5-C6 167°; C8-C9-C10-O11 -99°; C9-C10-O12-H31 -178°,0.82
3,C1-C2-C3-C4 74°; C2-C3-C4-O5 158°; C3-C4-O5-C6 58°; C8-C9-C10-O11 -18°; C9-C10-O12-H31 178°,2.48
4,C1-C2-C3-C4 175°; C2-C3-C4-O5 167°; C3-C4-O5-C6 165°; C8-C9-C10-O11 118°; C9-C10-O12-H31 180°,3.13
5,C1-C2-C3-C4 175°; C2-C3-C4-O5 -49°; C3-C4-O5-C6 -60°; C8-C9-C10-O11 99°; C9-C10-O12-H31 178°,4.18

C#CC/C=C/C=C/C=C/B(O)O

conformer,shape,relative energy (kcal/mol)
1,C2-C3-C4-C5 125°; C4-C5-C6-C7 -180°; C6-C7-C8-C9 179°; C8-C9-B10-O11 179°; C9-B10-O11-H22 0°,0.00
2,C2-C3-C4-C5 -124°; C4-C5-C6-C7 179°; C6-C7-C8-C9 179°; C8-C9-B10-O11 -1°; C9-B10-O11-H22 0°,0.45
3,C2-C3-C4-C5 -124°; C4-C5-C6-C7 180°; C6-C7-C8-C9 180°; C8-C9-B10-O11 -1°; C9-B10-O11-H22 180°,2.51

O=C(N[C@@H]1CCc2cnoc2O1)c1nccn1B(O)O

conformer,shape,relative energy (kcal/mol)
1,O1-C2-N3-C4 7°; C2-N3-C4-C5 -152°; O1-C2-C13-N14 -180°; C16-N17-B18-O19 180°; N17-B18-O19-H30 -1°; hydrogen bond O19-H···O1 1.64 Å,0.00
2,O1-C2-N3-C4 8°; C2-N3-C4-C5 -149°; O1-C2-C13-N14 -180°; C16-N17-B18-O19 179°; N17-B18-O19-H30 0°; hydrogen bond O19-H···O1 1.64 Å,0.49
3,O1-C2-N3-C4 6°; C2-N3-C4-C5 -145°; O1-C2-C13-N14 -179°; C16-N17-B18-O19 -1°; N17-B18-O19-H30 180°; hydrogen bond O20-H···O1 1.64 Å,0.50
4,O1-C2-N3-C4 -8°; C2-N3-C4-C5 54°; O1-C2-C13-N14 178°; C16-N17-B18-O19 -179°; N17-B18-O19-H30 0°; hydrogen bond N3-H···N14 2.14 Å; hydrogen bond O19-H···O1 1.64 Å,2.82